## Calculated geometry of CS(=O)(=O)/C=N\C[SiH3], C3H9NO2SSi (gas phase, Å, at the energy minimum)

17
C3H9NO2SSi
H 0.729 0.670 0.823
Si -1.135 0.492 2.430
H 2.522 -1.168 -1.793
S 0.314 -1.263 -1.113
H 2.000 0.392 -1.094
H -1.658 -0.106 -1.917
N -1.107 0.950 -0.258
H 1.500 -0.065 -2.759
H -2.332 1.314 2.683
O 0.607 -1.657 0.235
H -0.125 2.221 1.022
C 1.729 -0.424 -1.759
O -0.113 -2.226 -2.083
C -0.251 1.146 0.888
H -0.200 0.619 3.564
H -1.520 -0.912 2.225
C -0.960 0.015 -1.094

Rotational constants (GHz): 2.915, 0.839, 0.804